Calculated effects of one substituent (isolated molecules, 298.15 K, ±0.5 kcal/mol):

Bond dissociation enthalpy:

substituent	molecule	product	bond dissociation enthalpy (kcal/mol)
benzyl	CSN1CCC(Cc2ccccc2)C1	CSN1C[CH]C(Cc2ccccc2)C1 + [H]	97.3
nitro	CSN1CCC([N+](=O)[O-])C1	CSN1C[CH]C([N+](=O)[O-])C1 + [H]	99.5
trifluoromethyl	CSN1CCC(C(F)(F)F)C1	CSN1C[CH]C(C(F)(F)F)C1 + [H]	99.0
methylthio	CSC1CCN(SC)C1	CSC1[CH]CN(SC)C1 + [H]	97.6
acetoxy	CSN1CCC(OC(C)=O)C1	CSN1C[CH]C(OC(C)=O)C1 + [H]	98.8
acetamido	CSN1CCC(NC(C)=O)C1	CSN1C[CH]C(NC(C)=O)C1 + [H]	98.1
carbamoyl	CSN1CCC(C(N)=O)C1	CSN1C[CH]C(C(N)=O)C1 + [H]	97.5
ethynyl	C#CC1CCN(SC)C1	C#CC1[CH]CN(SC)C1 + [H]	98.5
isopropyl	CSN1CCC(C(C)C)C1	CSN1C[CH]C(C(C)C)C1 + [H]	97.7
dimethylamino	CSN1CCC(N(C)C)C1	CSN1C[CH]C(N(C)C)C1 + [H]	98.9
hydroxymethyl	CSN1CCC(CO)C1	CSN1C[CH]C(CO)C1 + [H]	98.2
vinyl	C=CC1CCN(SC)C1	C=CC1[CH]CN(SC)C1 + [H]	97.6
aminomethyl	CSN1CCC(CN)C1	CSN1C[CH]C(CN)C1 + [H]	97.9
carboxy	CSN1CCC(C(=O)O)C1	CSN1C[CH]C(C(=O)O)C1 + [H]	97.6
methoxy	COC1CCN(SC)C1	COC1[CH]CN(SC)C1 + [H]	99.3
amino	CSN1CCC(N)C1	CSN1C[CH]C(N)C1 + [H]	98.5
phenyl	CSN1CCC(c2ccccc2)C1	CSN1C[CH]C(c2ccccc2)C1 + [H]	97.1
acetyl	CSN1CCC(C(C)=O)C1	CSN1C[CH]C(C(C)=O)C1 + [H]	98.3
chloro	CSN1CCC(Cl)C1	CSN1C[CH]C(Cl)C1 + [H]	98.6
mercapto	CSN1CCC(S)C1	CSN1C[CH]C(S)C1 + [H]	96.0

Loss of hydrogen from the alcohol:

substituent	molecule	product	reaction enthalpy (kcal/mol)
oxiranyl	OCCC1CO1	O=CCC1CO1 + [H][H]	18.9
2-hydroxyethyl	OCCCCO	O=CCCCO + [H][H]	17.2
methylsulfinyl	CS(=O)CCO	CS(=O)CC=O + [H][H]	21.7
cyclobutyl	OCCC1CCC1	O=CCC1CCC1 + [H][H]	16.3
4-pyridyl	OCCc1ccncc1	O=CCc1ccncc1 + [H][H]	18.8
4-chlorophenyl	OCCc1ccc(Cl)cc1	O=CCc1ccc(Cl)cc1 + [H][H]	18.6
isopropyl	CC(C)CCO	CC(C)CC=O + [H][H]	15.8
benzyl	OCCCc1ccccc1	O=CCCc1ccccc1 + [H][H]	16.7
fluoro	OCCF	O=CCF + [H][H]	21.2
2-oxopropyl	CC(=O)CCCO	CC(=O)CCC=O + [H][H]	16.5
bromo	OCCBr	O=CCBr + [H][H]	20.8
isopropenyl	C=C(C)CCO	C=C(C)CC=O + [H][H]	18.1
phenoxy	OCCOc1ccccc1	O=CCOc1ccccc1 + [H][H]	20.9
allyl	C=CCCCO	C=CCCC=O + [H][H]	16.8
trifluoromethoxy	OCCOC(F)(F)F	O=CCOC(F)(F)F + [H][H]	21.7
vinyl	C=CCCO	C=CCC=O + [H][H]	18.6
propynyl	CC#CCCO	CC#CCC=O + [H][H]	19.1
dimethylphosphino	CP(C)CCO	CP(C)CC=O + [H][H]	16.4
chloro	OCCCl	O=CCCl + [H][H]	21.1
acetyl	CC(=O)CCO	CC(=O)CC=O + [H][H]	21.2